Effects of one substituent (computed, isolated molecules, 298.15 K, ±2 kJ/mol):

Deprotonation enthalpy:

{"substituent": "trifluoromethyl", "molecule": "COP(=O)(OC)OCC(O)CC(F)(F)F", "product": "COP(=O)(OC)OCC([O-])CC(F)(F)F", "deprotonation_enthalpy_kj_per_mol": 1487.9}
{"substituent": "fluoro", "molecule": "COP(=O)(OC)OCC(O)CF", "product": "COP(=O)(OC)OCC([O-])CF", "deprotonation_enthalpy_kj_per_mol": 1495.8}
{"substituent": "tert-butyl", "molecule": "COP(=O)(OC)OCC(O)CC(C)(C)C", "product": "COP(=O)(OC)OCC([O-])CC(C)(C)C", "deprotonation_enthalpy_kj_per_mol": 1506.1}
{"substituent": "methylthio", "molecule": "COP(=O)(OC)OCC(O)CSC", "product": "COP(=O)(OC)OCC([O-])CSC", "deprotonation_enthalpy_kj_per_mol": 1507.9}
{"substituent": "isopropyl", "molecule": "COP(=O)(OC)OCC(O)CC(C)C", "product": "COP(=O)(OC)OCC([O-])CC(C)C", "deprotonation_enthalpy_kj_per_mol": 1524.0}

Proton affinity:

{"substituent": "trifluoromethyl", "molecule": "N#CCC(=O)C(F)(F)F", "product": "N#CCC(=[OH+])C(F)(F)F", "proton_affinity_kj_per_mol": 679.9}
{"substituent": "cyanomethyl", "molecule": "N#CCC(=O)CC#N", "product": "N#CCC(=[OH+])CC#N", "proton_affinity_kj_per_mol": 719.8}
{"substituent": "methyl", "molecule": "CC(=O)CC#N", "product": "CC(=[OH+])CC#N", "proton_affinity_kj_per_mol": 768.9}
{"substituent": "acetoxy", "molecule": "CC(=O)OC(=O)CC#N", "product": "CC(=O)OC(=[OH+])CC#N", "proton_affinity_kj_per_mol": 780.8}
{"substituent": "phenoxy", "molecule": "N#CCC(=O)Oc1ccccc1", "product": "N#CCC(=[OH+])Oc1ccccc1", "proton_affinity_kj_per_mol": 791.0}